Deprotonation enthalpies, calculated (isolated molecules, 298.15 K, ±2 kJ/mol)

CC(=O)NCC=CCO

ion formed,atom,deprotonation enthalpy (kJ/mol)
CC(=O)[N-]CC=CCO,N,1467
[CH2-]C(=O)NCC=CCO,C,1535

COCOC(O)c1ncn[nH]1

ion formed,atom,deprotonation enthalpy (kJ/mol)
COCOC(O)c1ncn[n-]1,N,1394
COCOC([O-])c1ncn[nH]1,O,1444

CC(=O)COC=C[Si](C)(C)C

ion formed,atom,deprotonation enthalpy (kJ/mol)
CC(=O)[CH-]OC=C[Si](C)(C)C,C,1499
[CH2-]C(=O)COC=C[Si](C)(C)C,C,1504

CS(=O)(=O)CO[SiH3]

ion formed,atom,deprotonation enthalpy (kJ/mol)
[CH2-]S(=O)(=O)CO[SiH3],C,1498
CS(=O)(=O)[CH-]O[SiH3],C,1526